Tautomeric equilibria (calculated, gas phase, 298.15 K, machine-learned potential, ±2 kJ/mol):

| tautomer A | tautomer B | ΔH (A to B) (kJ/mol) | ΔG (A to B) (kJ/mol) | B at equilibrium (%) |
| --- | --- | --- | --- | --- |
| O=C(C=CO)COC(F)(F)F | O=CCC(O)=COC(F)(F)F | 54.9 | 49.2 | <1 |
| O=C(C=CO)COC(F)(F)F | O=CCC(=O)COC(F)(F)F | 17.8 | 14.0 | <1 |
| O=C(C=CO)COC(F)(F)F | OC=CC(O)=COC(F)(F)F | 60.7 | 58.8 | <1 |
| O=C(C=CO)COC(F)(F)F | O=CC=C(O)COC(F)(F)F | 3.0 | 3.5 | 20 |
| O=C(C=COc1ccccc1)CS | OC(C=S)C=COc1ccccc1 | 70.2 | 72.8 | <1 |
| O=C(C=COc1ccccc1)CS | OC(C=COc1ccccc1)=CS | 21.8 | 23.8 | <1 |
| O=C(C=CS)Cc1ccco1 | OC(=Cc1ccco1)CC=S | 37.5 | 37.5 | <1 |
| O=C(C=CS)Cc1ccco1 | OC(=CC=S)Cc1ccco1 | 0.1 | 2.3 | 28 |
| O=C(C=CS)Cc1ccco1 | O=C(CC=S)Cc1ccco1 | 25.1 | 21.1 | <1 |
| O=C(C=CS)Cc1ccco1 | OC(C=CS)=Cc1ccco1 | 14.8 | 15.0 | <1 |
| O=C(C=C[N+](=O)[O-])CCc1ccccc1 | O=[N+]([O-])C=CC(O)=CCc1ccccc1 | 27.6 | 29.5 | <1 |
| O=C(C=C[N+](=O)[O-])CCc1ccccc1 | O=C(C=C=[N+]([O-])O)CCc1ccccc1 | 154.7 | 150.2 | <1 |
| O=C(C=C[N+](=O)[O-])CCc1ccccc1 | [O-][N+](O)=C=CC(O)=CCc1ccccc1 | 187.0 | 183.1 | <1 |
| O=C(C=C[SiH3])Cc1ccc(C(F)(F)F)cc1 | OC(C=C[SiH3])=Cc1ccc(C(F)(F)F)cc1 | 20.0 | 15.9 | <1 |
| O=C(C=Cc1ccc(Cl)cc1)CC1CO1 | OC(C=Cc1ccc(Cl)cc1)=CC1CO1 | 17.0 | 19.2 | <1 |
| O=C(C=Cc1ccc(F)cc1)CF | OC(C=Cc1ccc(F)cc1)=CF | 31.9 | 34.4 | <1 |
| O=C(C=Cc1ccc([N+](=O)[O-])cc1)CC1CCC1 | O=[N+]([O-])c1ccc(C=CC(O)=CC2CCC2)cc1 | 31.4 | 32.5 | <1 |
| O=C(C=Cc1ccco1)CB(O)O | OB(O)C=C(O)C=Cc1ccco1 | 19.1 | 20.0 | <1 |
| O=C(C=Cc1ccco1)COc1ccccc1 | OC(C=Cc1ccco1)=COc1ccccc1 | 22.6 | 21.6 | <1 |
| O=C(O)CC(=O)C=CBr | O=C(C=CBr)C=C(O)O | 8.3 | 9.5 | 2 |
| O=C(O)CC(=O)C=CBr | O=C(O)C=C(O)C=CBr | -20.9 | -17.2 | >99 |
| O=C(O)CC(=O)C=CCF | O=C(O)C=C(O)C=CCF | -13.5 | -10.0 | 98 |
| O=C(O)CC(=O)C=CCF | O=C(C=CCF)C=C(O)O | 17.3 | 23.2 | <1 |